Heats of reaction, calculated (isolated molecules, 298.15 K, ±0.04 eV)

reaction                                                                                            type                                             heat of reaction (eV)  Gibbs energy of reaction (eV)
Nc1ccnc(Cc2ccccc2)c1 + nitric acid, O[N+](=O)[O-] -> Nc1ccnc(Cc2cccc([N+](=O)[O-])c2)c1 + water, O  nitration of the aromatic ring with nitric acid  -1.375                 -1.297
Nc1ccnc(Cc2ccccc2)c1 + chlorine, ClCl -> Nc1cc(Cl)nc(Cc2ccccc2)c1 + hydrogen chloride, Cl           chlorination of the aromatic ring                -1.368                 -1.335